# Geometry (calculated, gas phase, Å, at the energy minimum)

27
C11H12N2O2
H -1.928 1.238 1.375
C 3.136 -0.271 0.320
C 1.130 -1.728 1.605
C -1.908 1.165 -1.354
H -1.776 0.966 -2.413
N -0.225 0.263 1.779
C 2.301 -2.363 1.223
C -1.076 0.725 0.940
C -3.074 2.040 -1.019
O 4.648 -3.476 0.459
H 0.352 -2.273 2.118
H 2.463 -3.412 1.417
C 3.287 -1.624 0.585
H -5.227 2.075 -1.279
C 0.943 -0.371 1.328
O 5.372 -1.620 -0.392
H -3.119 2.257 0.046
H -2.939 2.997 -1.528
C 1.957 0.354 0.696
N 4.528 -2.290 0.188
H 1.814 1.409 0.508
H -4.565 0.467 -0.967
H -4.367 1.210 -2.552
C -4.388 1.411 -1.481
H -0.237 -0.016 -0.922
C -1.030 0.596 -0.512
H 3.929 0.269 -0.171
SMILES: CC/C=C\C=N/c1ccc([N+](=O)[O-])cc1